# Computed geometry and vibrations (isolated molecules, Å, at the energy minimum)

## C[S@](=O)[C@@H](CCO)N=O, C4H9NO3S

Vibrational wavenumbers, cm⁻¹: 44, 90, 126, 162, 185, 224, 252, 260, 281, 334, 399, 426, 492, 559, 670, 696, 707, 828, 933, 959, 967, 979, 1042, 1088, 1120, 1122, 1138, 1216, 1256, 1295, 1331, 1392, 1396, 1462, 1471, 1477, 1484, 1528, 1568, 3026, 3044, 3052, 3071, 3077, 3105, 3156, 3161, 3635
Zero-point energy: 87.6 kcal/mol
Entropy at 298.15 K (vibrations below 60 cm^-1 counted as 60): 416.7 J/(mol K)
Rotational constants (GHz): 1.745, 1.252, 0.907

18
C[S@](=O)[C@@H](CCO)N=O C4H9NO3S
H -1.3865 -1.4635 -1.6212
S 0.9785 1.0021 0.8759
C 0.2920 -0.7017 0.5559
O 1.2298 1.6184 -0.4579
N 0.8429 -1.6359 1.5792
H -0.2156 1.0830 -1.5511
H -0.2011 -0.9948 -2.8394
C -0.5342 1.7329 1.4993
C -0.5292 -0.8174 -1.8119
H -0.8043 1.2178 2.4194
O -0.9915 0.5081 -1.6450
O 0.8442 -1.1558 2.6885
H 1.5344 -0.7177 -1.1917
H 0.7454 -2.2493 -0.8253
H -1.3041 1.6330 0.7366
C 0.6012 -1.1677 -0.8511
H -0.3183 2.7792 1.6993
H -0.7835 -0.6708 0.7406

## O=C(O)c1csc(Cc2ccccc2)n1, C11H9NO2S

Vibrational wavenumbers, cm⁻¹: 5, 31, 54, 83, 139, 142, 221, 243, 278, 325, 387, 410, 468, 510, 524, 588, 618, 629, 633, 679, 683, 710, 727, 765, 776, 823, 847, 860, 875, 922, 934, 956, 989, 1009, 1020, 1050, 1100, 1103, 1173, 1187, 1200, 1202, 1230, 1235, 1319, 1333, 1352, 1363, 1398, 1478, 1489, 1518, 1535, 1564, 1634, 1656, 1835, 3052, 3099, 3173, 3174, 3190, 3200, 3211, 3268, 3681
Zero-point energy: 112.7 kcal/mol
Entropy at 298.15 K (vibrations below 60 cm^-1 counted as 60): 473.0 J/(mol K)
Rotational constants (GHz): 1.803, 0.248, 0.236

24
O=C(O)c1csc(Cc2ccccc2)n1 C11H9NO2S
S -0.3625 -0.3580 -1.5248
H 1.8446 -1.1961 1.5359
H -0.8950 1.2752 1.4855
H 4.1871 -0.6722 0.9601
C -1.7687 -1.1300 -2.1022
O -4.4303 -2.3654 -2.2195
C 1.4207 1.9484 0.3605
C 2.7389 2.2448 0.0314
C -3.9996 -1.9040 -1.1990
N -2.2561 -0.7830 0.1357
H -4.1390 -1.4904 0.6225
C 1.0868 0.7086 0.9033
C -1.0629 -0.2676 0.0553
C 3.7377 1.3014 0.2441
H -0.4117 -0.3101 2.0579
C -0.3473 0.3726 1.2104
C -2.6599 -1.2719 -1.0821
H 2.9845 3.2097 -0.3883
H -1.8898 -1.4461 -3.1236
H 4.7629 1.5301 -0.0096
C 2.0952 -0.2308 1.1144
H 0.6441 2.6842 0.1949
O -4.6937 -1.9123 -0.0518
C 3.4140 0.0631 0.7887

## COCCBP(C)C, C5H14BOP

Vibrational wavenumbers, cm⁻¹: 21, 42, 103, 110, 128, 162, 176, 189, 228, 234, 253, 313, 345, 493, 634, 707, 751, 759, 824, 841, 886, 902, 920, 946, 979, 1036, 1060, 1132, 1160, 1175, 1188, 1250, 1254, 1318, 1332, 1344, 1409, 1459, 1467, 1476, 1478, 1479, 1487, 1499, 1513, 1531, 2579, 2979, 2994, 3014, 3031, 3038, 3041, 3050, 3085, 3123, 3128, 3134, 3135, 3136
Zero-point energy: 117.9 kcal/mol
Entropy at 298.15 K (vibrations below 60 cm^-1 counted as 60): 449.3 J/(mol K)
Rotational constants (GHz): 2.546, 0.827, 0.772

22
COCCBP(C)C C5H14BOP
H -1.3491 0.5640 -1.6378
H -0.6533 2.6187 0.0062
C 0.2577 2.0712 0.2770
H 2.2788 -1.4243 -0.3739
C -0.5998 1.7007 2.4206
H 0.9775 -1.9352 0.7118
H -2.1402 -2.1769 -1.7750
B -0.2450 0.2185 -1.3286
O -0.0488 1.1057 1.2695
H 0.9803 2.7923 0.6768
C 0.8037 1.3211 -0.9242
C 1.3930 -2.0510 -0.2880
H 0.9276 2.0334 -1.7457
C -1.3071 -2.5577 -1.1867
H -1.1459 -3.5998 -1.4567
H -1.5438 2.2042 2.1911
H 0.0900 2.4320 2.8536
P 0.1846 -1.5648 -1.5810
H -1.5647 -2.4993 -0.1302
H 1.6957 -3.0859 -0.4380
H 1.7904 0.9230 -0.6841
H -0.7816 0.9101 3.1432

## Fc1nnnn1CCl, C2H2ClFN4

Vibrational wavenumbers, cm⁻¹: 54, 100, 244, 295, 390, 490, 690, 712, 722, 762, 797, 928, 984, 1112, 1135, 1283, 1310, 1345, 1360, 1481, 1544, 1634, 3125, 3201
Zero-point energy: 36.7 kcal/mol
Entropy at 298.15 K (vibrations below 60 cm^-1 counted as 60): 351.4 J/(mol K)
Rotational constants (GHz): 3.211, 1.313, 1.038

10
Fc1nnnn1CCl C2H2ClFN4
N -0.0357 1.5547 0.2532
H -0.6240 -0.1994 1.9818
Cl 1.3825 -1.3674 1.5891
H -0.8282 -1.5549 0.8285
C 0.0517 0.0197 -1.2621
N 0.1942 1.1406 -1.8928
F 0.0387 -1.1753 -1.7777
N 0.1322 2.0872 -0.9041
N -0.1055 0.2153 0.0543
C -0.2059 -0.7204 1.1297